# Bonds broken and formed, calculated (gas phase, 298.15 K, bond dissociation enthalpies in kcal/mol, ±0.6 kcal/mol)

COc1ccc(C(NOC(C)=O)C(=O)O)cc1 + CCl -> C + COc1ccc(C(NOC(C)=O)C(=O)O)c(Cl)c1: ΔH -6.8 kcal/mol
  broken: H-C in COc1ccc(C(NOC(C)=O)C(=O)O)cc1 112.4, C-Cl in CCl 83.6
  formed: H-C in C 104.7, C-Cl in COc1ccc(C(NOC(C)=O)C(=O)O)c(Cl)c1 98.1

CC(=O)N1CCOC(C)C1 + OO -> CC(=O)N1CCOC(CO)C1 + O: ΔH -61.4 kcal/mol
  broken: C-H in CC(=O)N1CCOC(C)C1 103.0, O-O in OO 50.1
  formed: C-O in CC(=O)N1CCOC(CO)C1 95.9, H-O in O 118.6